# Geometry and vibrations (computed, gas phase, Å, at the energy minimum)

## CSC[C@H](F)CCO, C5H11FOS

19
CSC[C@H](F)CCO C5H11FOS
C 0.2639 0.4776 0.0433
H -0.4607 2.5527 1.6723
H -0.5114 0.5213 -0.7248
H 1.0550 -1.1253 -3.2145
H -0.6821 -0.9873 1.2288
C 1.4338 -0.3606 -0.4297
H 1.9457 0.1519 -1.2439
H -1.9950 0.4305 2.6544
H -0.5887 -0.9783 -2.5420
C 0.2945 -1.6092 -2.6052
F 0.7374 1.7997 0.1760
S 0.9536 -2.0099 -0.9769
H 0.0162 -2.5520 -3.0692
O -1.0589 2.1731 2.3199
H -2.1997 1.0350 1.0127
C -0.3266 0.0365 1.3612
C -1.4770 0.9140 1.8286
H 0.4560 0.0251 2.1231
H 2.1442 -0.4949 0.3858

Harmonic vibrations (cm^-1): 47, 51, 96, 148, 168, 184, 243, 296, 363, 384, 434, 451, 524, 727, 789, 799, 866, 925, 943, 976, 993, 1057, 1097, 1108, 1133, 1189, 1245, 1270, 1273, 1347, 1362, 1377, 1390, 1427, 1448, 1469, 1471, 1479, 1491, 1522, 2992, 3042, 3046, 3056, 3060, 3098, 3103, 3118, 3134, 3148, 3837
Zero-point energy: 420 kJ/mol
Entropy at 298.15 K (vibrations below 60 cm^-1 counted as 60): 416.8 J/(mol K)
Rotational constants (GHz): 3.484, 0.758, 0.707

## CSC[C@H](F)Cl, C3H6ClFS

12
CSC[C@H](F)Cl C3H6ClFS
F 0.2094 -1.7257 0.1355
H 0.3034 -0.4629 -1.9584
C 0.3614 -0.8935 1.2072
H -1.2835 0.3513 0.6532
H 0.3369 1.1466 -2.7072
C -0.0267 0.5659 -1.8630
S 0.6499 1.3493 -0.3871
C -0.2300 0.4613 0.9098
H -1.1134 0.6112 -1.8463
Cl -0.4687 -1.6310 2.5982
H -0.1568 1.0738 1.8064
H 1.4182 -0.8463 1.4518

Harmonic vibrations (cm^-1): 61, 106, 172, 205, 254, 308, 402, 461, 718, 770, 803, 851, 969, 986, 1050, 1130, 1208, 1262, 1314, 1364, 1395, 1447, 1475, 1495, 3054, 3068, 3127, 3140, 3144, 3165
Zero-point energy: 233 kJ/mol
Entropy at 298.15 K (vibrations below 60 cm^-1 counted as 60): 365.4 J/(mol K)
Rotational constants (GHz): 5.297, 1.141, 1.004

## CSC[C@H](F)c1ccc(C#N)cc1, C10H10FNS

23
CSC[C@H](F)c1ccc(C#N)cc1 C10H10FNS
H -1.6232 1.3204 0.9723
H 1.0171 -0.4547 1.3618
C 1.1711 0.9268 -1.6707
F -2.1663 -1.5372 -1.6223
C -1.8071 -1.0181 -0.3793
H 1.1940 -1.0637 3.0154
H 0.2091 -0.9191 -2.1786
C 2.1575 3.0563 -0.9651
H -2.0414 -2.9531 0.4854
C -1.2757 -2.1799 0.4476
N 2.9788 3.8671 -1.0620
H 0.1161 3.0712 0.7442
H -0.3893 -2.6010 -0.0276
C 0.8589 -1.3117 2.0109
H 1.9507 0.8302 -2.4119
C 0.1980 -0.0513 -1.5346
C -0.8071 0.0836 -0.5777
C -0.8416 1.2147 0.2331
C 1.1440 2.0486 -0.8387
S -0.8890 -1.7336 2.1536
H -2.7134 -0.6233 0.0807
C 0.1333 2.1953 0.1125
H 1.4253 -2.1675 1.6511

Harmonic vibrations (cm^-1): 42, 53, 79, 117, 131, 138, 174, 216, 221, 269, 320, 357, 405, 410, 502, 525, 556, 575, 650, 694, 725, 746, 794, 816, 851, 858, 913, 976, 979, 993, 1008, 1037, 1046, 1075, 1128, 1183, 1198, 1219, 1236, 1268, 1314, 1335, 1353, 1362, 1394, 1445, 1466, 1476, 1490, 1549, 1615, 1662, 2281, 3049, 3058, 3078, 3124, 3142, 3150, 3195, 3198, 3212, 3213
Zero-point energy: 464 kJ/mol
Entropy at 298.15 K (vibrations below 60 cm^-1 counted as 60): 473.0 J/(mol K)
Rotational constants (GHz): 1.203, 0.419, 0.352

## CSC[C@H](F)c1cccs1, C7H9FS2

19
CSC[C@H](F)c1cccs1 C7H9FS2
H 2.1362 1.0482 -0.4366
C -1.8702 1.7019 -0.1710
H -3.0938 1.1685 1.5777
H -0.0620 1.8978 -1.4430
C 1.8705 -0.9781 0.2262
C -0.4347 -2.0050 -0.9596
C 0.2289 0.9335 0.4581
S 1.2824 -1.6202 -1.3532
H -0.8493 -2.4768 -1.8476
C 1.6570 0.5192 0.3876
H -1.0082 -1.1115 -0.7285
C -0.4971 1.5645 -0.5129
H -2.6084 2.1752 -0.7991
H 2.9405 -1.1773 0.2660
H 1.3919 -1.5179 1.0438
H -0.4825 -2.7081 -0.1310
C -2.1511 1.1749 1.0574
S -0.7586 0.5136 1.8016
F 2.3085 0.8976 1.5644

Harmonic vibrations (cm^-1): 45, 67, 96, 140, 171, 195, 208, 273, 337, 393, 447, 538, 595, 635, 662, 718, 724, 765, 799, 847, 866, 893, 919, 977, 998, 1025, 1062, 1071, 1101, 1175, 1231, 1258, 1272, 1340, 1358, 1361, 1412, 1462, 1474, 1484, 1491, 1584, 3048, 3057, 3080, 3122, 3140, 3150, 3214, 3228, 3254
Zero-point energy: 381 kJ/mol
Entropy at 298.15 K (vibrations below 60 cm^-1 counted as 60): 428.5 J/(mol K)
Rotational constants (GHz): 1.343, 0.809, 0.629

## C[Si](C)(C)[C@H](F)CC1CC1, C8H17FSi

27
C[Si](C)(C)[C@H](F)CC1CC1 C8H17FSi
C 2.4902 -0.4440 0.5642
H -2.7757 3.6969 -0.6094
H 2.6117 0.4877 0.0106
H 0.7595 -2.8335 1.9765
H -0.9563 3.6697 -0.6091
C -0.6398 0.9334 -0.4643
C -1.8771 2.5837 1.0975
H -0.9601 2.6308 1.6679
H 1.2939 -0.8236 -2.4345
C -0.5483 -0.3794 0.2869
H 2.4014 -0.1974 1.6234
C 0.8413 -3.0126 0.9036
Si 1.0096 -1.4132 -0.0373
H -2.7799 2.6526 1.6843
F -1.6629 -1.1749 -0.0840
H -2.8114 1.2141 -0.3538
H 1.9663 -2.4147 -2.0864
C 1.1352 -1.7423 -1.8687
H 1.7047 -3.6585 0.7374
H 0.2400 1.5336 -0.2102
H 3.4051 -1.0249 0.4368
C -1.8741 3.2085 -0.2738
H -0.6675 -0.1844 1.3584
H 0.2207 -2.2101 -2.2351
H -0.5938 0.7375 -1.5389
H -0.0512 -3.5513 0.5853
C -1.8815 1.7161 -0.1276

Harmonic vibrations (cm^-1): 33, 55, 86, 89, 134, 144, 158, 164, 170, 190, 196, 215, 275, 323, 346, 403, 472, 623, 680, 696, 705, 718, 762, 776, 780, 813, 839, 858, 867, 871, 889, 949, 976, 1014, 1048, 1071, 1077, 1143, 1176, 1203, 1223, 1229, 1278, 1289, 1289, 1296, 1327, 1376, 1426, 1458, 1461, 1462, 1467, 1470, 1472, 1476, 1480, 1519, 3014, 3019, 3027, 3029, 3030, 3066, 3108, 3110, 3112, 3112, 3116, 3120, 3138, 3144, 3179, 3225, 3239
Zero-point energy: 609 kJ/mol
Entropy at 298.15 K (vibrations below 60 cm^-1 counted as 60): 493.0 J/(mol K)
Rotational constants (GHz): 1.894, 0.569, 0.538

## C[Si](C)(C)[C@H](F)C[C@H]1CO1, C7H15FOSi

25
C[Si](C)(C)[C@H](F)C[C@H]1CO1 C7H15FOSi
C -0.5646 1.2463 -0.2876
H 1.8223 -0.9745 -0.8182
H 0.6646 -1.2260 2.6522
H -0.2842 -1.7610 1.2617
H 0.4569 2.2593 2.5433
H -2.3474 -0.9222 -0.4118
H -0.2144 0.3669 -2.2062
C 2.1525 -0.1553 -0.1793
H 1.7709 2.6502 1.4322
H -2.3309 -2.7314 -2.1472
Si 0.7380 0.4633 0.8672
C -0.0307 -0.8990 1.8770
H 2.9629 -0.5227 0.4524
C -1.0451 0.4790 -1.5055
H -1.8212 1.0697 -2.0000
H 2.0270 1.4763 2.7217
C -1.5966 -0.8804 -1.1932
H -0.1817 2.2142 -0.6278
C 1.3011 1.8413 1.9937
H 2.5611 0.6354 -0.8109
H -1.1717 -1.7402 -3.1715
H -0.9356 -0.5426 2.3705
O -0.6400 -1.9490 -1.1237
C -1.5912 -1.9432 -2.1937
F -1.7023 1.5457 0.5048

Harmonic vibrations (cm^-1): 60, 76, 96, 118, 138, 152, 163, 169, 175, 196, 211, 217, 287, 318, 355, 424, 582, 629, 660, 688, 708, 710, 761, 772, 801, 849, 871, 875, 879, 907, 947, 993, 1044, 1101, 1155, 1164, 1180, 1230, 1286, 1287, 1289, 1290, 1294, 1330, 1367, 1451, 1458, 1464, 1465, 1467, 1470, 1476, 1484, 1536, 3015, 3026, 3028, 3032, 3032, 3082, 3105, 3109, 3110, 3111, 3115, 3123, 3133, 3145, 3207
Zero-point energy: 547 kJ/mol
Entropy at 298.15 K (vibrations below 60 cm^-1 counted as 60): 480.5 J/(mol K)
Rotational constants (GHz): 1.603, 0.804, 0.688